## Deprotonation enthalpies of CC(C)(C)COC(=O)c1cccc(CN)c1, calculated (gas phase, 298.15 K, from a machine-learned potential, ±3 kJ/mol)

{"ion_formed": "CC(C)(C)COC(=O)c1cccc(C[NH-])c1", "atom": "N", "deprotonation_enthalpy_kj_per_mol": 1610}